Computed enthalpies of homolysis (isolated molecules, 298.15 K, machine-learned potential, ±0.5 kcal/mol)

**CC(=O)NCSSCN**

{"bond": "C-C", "radicals_formed": "[CH3] (methyl radical) + NCSSCN[C]=O", "enthalpy_of_homolysis_kcal_per_mol": 89.7}
{"bond": "C-N", "radicals_formed": "C[C]=O (acetyl radical) + [NH]CSSCN", "enthalpy_of_homolysis_kcal_per_mol": 96.4}
{"bond": "C-N", "radicals_formed": "CC([NH])=O + [CH2]SSCN", "enthalpy_of_homolysis_kcal_per_mol": 90.9}
{"bond": "C-S", "radicals_formed": "[CH2]NC(C)=O + NCS[S]", "enthalpy_of_homolysis_kcal_per_mol": 53.7}
{"bond": "S-S", "radicals_formed": "CC(=O)NC[S] + NC[S]", "enthalpy_of_homolysis_kcal_per_mol": 68.5}
{"bond": "C-S", "radicals_formed": "CC(=O)NCS[S] + [CH2]N", "enthalpy_of_homolysis_kcal_per_mol": 55.3}
{"bond": "C-N", "radicals_formed": "[CH2]SSCNC(C)=O + [NH2] (amino radical)", "enthalpy_of_homolysis_kcal_per_mol": 83.0}
{"bond": "C-H", "radicals_formed": "[CH2]C(=O)NCSSCN + [H] (hydrogen atom)", "enthalpy_of_homolysis_kcal_per_mol": 98.3}
{"bond": "N-H", "radicals_formed": "CC(=O)[N]CSSCN + [H] (hydrogen atom)", "enthalpy_of_homolysis_kcal_per_mol": 106.3}
{"bond": "C-H", "radicals_formed": "CC(=O)N[CH]SSCN + [H] (hydrogen atom)", "enthalpy_of_homolysis_kcal_per_mol": 87.5}
{"bond": "C-H", "radicals_formed": "CC(=O)NCSS[CH]N + [H] (hydrogen atom)", "enthalpy_of_homolysis_kcal_per_mol": 83.7}
{"bond": "N-H", "radicals_formed": "CC(=O)NCSSC[NH] + [H] (hydrogen atom)", "enthalpy_of_homolysis_kcal_per_mol": 100.5}

**CC(=O)OCSSCBr**

{"bond": "C-C", "radicals_formed": "[CH3] (methyl radical) + O=[C]OCSSCBr", "enthalpy_of_homolysis_kcal_per_mol": 95.5}
{"bond": "C-O", "radicals_formed": "C[C]=O (acetyl radical) + [O]CSSCBr", "enthalpy_of_homolysis_kcal_per_mol": 97.2}
{"bond": "C-O", "radicals_formed": "CC([O])=O + [CH2]SSCBr", "enthalpy_of_homolysis_kcal_per_mol": 82.8}
{"bond": "C-S", "radicals_formed": "[CH2]OC(C)=O + [S]SCBr", "enthalpy_of_homolysis_kcal_per_mol": 59.5}
{"bond": "S-S", "radicals_formed": "CC(=O)OC[S] + [S]CBr", "enthalpy_of_homolysis_kcal_per_mol": 66.0}
{"bond": "C-S", "radicals_formed": "CC(=O)OCS[S] + [CH2]Br", "enthalpy_of_homolysis_kcal_per_mol": 59.3}
{"bond": "C-Br", "radicals_formed": "[CH2]SSCOC(C)=O + [Br] (bromine atom)", "enthalpy_of_homolysis_kcal_per_mol": 63.9}
{"bond": "C-H", "radicals_formed": "[CH2]C(=O)OCSSCBr + [H] (hydrogen atom)", "enthalpy_of_homolysis_kcal_per_mol": 98.5}
{"bond": "C-H", "radicals_formed": "CC(=O)O[CH]SSCBr + [H] (hydrogen atom)", "enthalpy_of_homolysis_kcal_per_mol": 95.3}
{"bond": "C-H", "radicals_formed": "CC(=O)OCSS[CH]Br + [H] (hydrogen atom)", "enthalpy_of_homolysis_kcal_per_mol": 94.3}

**CC(C)(C)CSSCC(C)(C)C**

{"bond": "C-C", "radicals_formed": "[CH3] (methyl radical) + C[C](C)CSSCC(C)(C)C", "enthalpy_of_homolysis_kcal_per_mol": 84.4}
{"bond": "C-C", "radicals_formed": "C[C](C)C (tert-butyl radical) + [CH2]SSCC(C)(C)C", "enthalpy_of_homolysis_kcal_per_mol": 81.0}
{"bond": "C-S", "radicals_formed": "[CH2]C(C)(C)C + CC(C)(C)CS[S]", "enthalpy_of_homolysis_kcal_per_mol": 59.3}
{"bond": "S-S", "radicals_formed": "CC(C)(C)C[S] + CC(C)(C)C[S]", "enthalpy_of_homolysis_kcal_per_mol": 63.5}
{"bond": "C-H", "radicals_formed": "[CH2]C(C)(C)CSSCC(C)(C)C + [H] (hydrogen atom)", "enthalpy_of_homolysis_kcal_per_mol": 102.0}
{"bond": "C-H", "radicals_formed": "CC(C)(C)[CH]SSCC(C)(C)C + [H] (hydrogen atom)", "enthalpy_of_homolysis_kcal_per_mol": 93.9}

**CC(C)(C)CSSCS(C)(=O)=O**

{"bond": "C-C", "radicals_formed": "[CH3] (methyl radical) + C[C](C)CSSCS(C)(=O)=O", "enthalpy_of_homolysis_kcal_per_mol": 84.3}
{"bond": "C-C", "radicals_formed": "C[C](C)C (tert-butyl radical) + [CH2]SSCS(C)(=O)=O", "enthalpy_of_homolysis_kcal_per_mol": 82.7}
{"bond": "C-S", "radicals_formed": "[CH2]C(C)(C)C + CS(=O)(=O)CS[S]", "enthalpy_of_homolysis_kcal_per_mol": 62.7}
{"bond": "S-S", "radicals_formed": "CC(C)(C)C[S] + CS(=O)(=O)C[S]", "enthalpy_of_homolysis_kcal_per_mol": 66.5}
{"bond": "C-S", "radicals_formed": "CC(C)(C)CS[S] + [CH2]S(C)(=O)=O", "enthalpy_of_homolysis_kcal_per_mol": 61.2}
{"bond": "C-S", "radicals_formed": "[CH2]SSCC(C)(C)C + C[S](=O)=O", "enthalpy_of_homolysis_kcal_per_mol": 65.5}
{"bond": "C-S", "radicals_formed": "CC(C)(C)CSSC[S](=O)=O + [CH3] (methyl radical)", "enthalpy_of_homolysis_kcal_per_mol": 72.1}
{"bond": "C-H", "radicals_formed": "[CH2]C(C)(C)CSSCS(C)(=O)=O + [H] (hydrogen atom)", "enthalpy_of_homolysis_kcal_per_mol": 102.2}
{"bond": "C-H", "radicals_formed": "CC(C)(C)[CH]SSCS(C)(=O)=O + [H] (hydrogen atom)", "enthalpy_of_homolysis_kcal_per_mol": 95.2}
{"bond": "C-H", "radicals_formed": "CC(C)(C)CSS[CH]S(C)(=O)=O + [H] (hydrogen atom)", "enthalpy_of_homolysis_kcal_per_mol": 93.8}
{"bond": "C-H", "radicals_formed": "[CH2]S(=O)(=O)CSSCC(C)(C)C + [H] (hydrogen atom)", "enthalpy_of_homolysis_kcal_per_mol": 104.7}